## Calculated conformers (isolated molecules, atoms numbered as in the SMILES, hydrogens last, from a machine-learned potential, ±0.4 kJ/mol)

### C[C@H](CS(C)(=O)=O)OC(=O)CCN

{"conformer": "1", "shape": "C1-C2-C3-S4 91°; C2-C3-S4-C5 76°; C1-C2-O8-C9 -162°; C2-O8-C9-O10 7°; O8-C9-C11-C12 61°", "delta_e_kj_per_mol": 0.0}
{"conformer": "2", "shape": "C1-C2-C3-S4 175°; C2-C3-S4-C5 -55°; C1-C2-O8-C9 -134°; C2-O8-C9-O10 -2°; O8-C9-C11-C12 103°; hydrogen bond N13-H···O7 2.09 Å", "delta_e_kj_per_mol": 2.4}
{"conformer": "3", "shape": "C1-C2-C3-S4 179°; C2-C3-S4-C5 -59°; C1-C2-O8-C9 -137°; C2-O8-C9-O10 8°; O8-C9-C11-C12 179°", "delta_e_kj_per_mol": 7.8}
{"conformer": "4", "shape": "C1-C2-C3-S4 84°; C2-C3-S4-C5 72°; C1-C2-O8-C9 -84°; C2-O8-C9-O10 -2°; O8-C9-C11-C12 175°", "delta_e_kj_per_mol": 8.1}
{"conformer": "5", "shape": "C1-C2-C3-S4 89°; C2-C3-S4-C5 76°; C1-C2-O8-C9 -160°; C2-O8-C9-O10 -2°; O8-C9-C11-C12 -60°", "delta_e_kj_per_mol": 10.0}

### C=C(C)[C@H]1O[C@@H]1c1ccc(OC)cc1

{"conformer": "1", "shape": "C1-C2-C4-O5 2°; O5-C6-C7-C8 159°; C9-C10-O11-C12 0°", "delta_e_kj_per_mol": 0.0}
{"conformer": "2", "shape": "C1-C2-C4-O5 1°; O5-C6-C7-C8 160°; C9-C10-O11-C12 -180°", "delta_e_kj_per_mol": 0.0}
{"conformer": "3", "shape": "C1-C2-C4-O5 -113°; O5-C6-C7-C8 165°; C9-C10-O11-C12 -179°", "delta_e_kj_per_mol": 7.2}